## Computed conformers (isolated molecules, atoms numbered as in the SMILES, hydrogens last, machine-learned potential, ±0.4 kJ/mol)

### CCO[C@]1(C#N)CC[C@@H](OC)[C@]1(S)C(C)=O

conformer	shape	ΔE (kJ/mol)
1	C1-C2-O3-C4 -171°; C2-O3-C4-C5 61°; C8-C9-O10-C11 -162°; C9-C12-S13-H30 -10°; C9-C12-C14-C15 -171°	0.00
2	C1-C2-O3-C4 -176°; C2-O3-C4-C5 61°; C8-C9-O10-C11 -79°; C9-C12-S13-H30 40°; C9-C12-C14-C15 156°	8.88
3	C1-C2-O3-C4 -159°; C2-O3-C4-C5 -37°; C8-C9-O10-C11 -81°; C9-C12-S13-H30 -39°; C9-C12-C14-C15 164°	9.66
4	C1-C2-O3-C4 74°; C2-O3-C4-C5 13°; C8-C9-O10-C11 -70°; C9-C12-S13-H30 168°; C9-C12-C14-C15 36°	12.60
5	C1-C2-O3-C4 116°; C2-O3-C4-C5 -44°; C8-C9-O10-C11 -84°; C9-C12-S13-H30 -39°; C9-C12-C14-C15 165°	13.24

### N[C@](O)(CO)[C@@H]1CO1

conformer	shape	ΔE (kJ/mol)
1	H9-N1-C2-O3 72°; N1-C2-O3-H11 158°; N1-C2-C4-O5 63°; C2-C4-O5-H14 53°; N1-C2-C6-C7 -86°; hydrogen bond O3-H···O8 2.13 Å	0.00
2	H9-N1-C2-O3 -66°; N1-C2-O3-H11 159°; N1-C2-C4-O5 -58°; C2-C4-O5-H14 46°; N1-C2-C6-C7 -86°; hydrogen bond O3-H···O8 2.12 Å	1.27
3	H9-N1-C2-O3 -76°; N1-C2-O3-H11 70°; N1-C2-C4-O5 -55°; C2-C4-O5-H14 45°; N1-C2-C6-C7 25°; hydrogen bond O5-H···N1 2.27 Å	3.51
4	H9-N1-C2-O3 61°; N1-C2-O3-H11 142°; N1-C2-C4-O5 176°; C2-C4-O5-H14 -59°; N1-C2-C6-C7 -76°; hydrogen bond O3-H···O8 1.99 Å	7.67

### C#C[C@H](CN)C[S@](C)=O

conformer	shape	ΔE (kJ/mol)
1	C2-C3-C4-N5 -177°; C3-C4-N5-H14 88°; C2-C3-C6-S7 70°; C3-C6-S7-C8 -172°; hydrogen bond N5-H···O9 2.20 Å	0.00
2	C2-C3-C4-N5 -63°; C3-C4-N5-H14 -173°; C2-C3-C6-S7 -172°; C3-C6-S7-C8 171°	1.97
3	C2-C3-C4-N5 177°; C3-C4-N5-H14 -65°; C2-C3-C6-S7 -96°; C3-C6-S7-C8 68°	6.38
4	C2-C3-C4-N5 -177°; C3-C4-N5-H14 -51°; C2-C3-C6-S7 71°; C3-C6-S7-C8 -170°; hydrogen bond N5-H···O9 2.23 Å	6.42
5	C2-C3-C4-N5 -61°; C3-C4-N5-H14 -68°; C2-C3-C6-S7 -176°; C3-C6-S7-C8 168°	7.32

### CP(C)[C@]1(F)CCC[C@H](Br)N1

conformer	shape	ΔE (kJ/mol)
1	C1-P2-C4-F5 57°	0.00
2	C1-P2-C4-F5 -73°	3.91
3	C1-P2-C4-F5 -45°; P2 on C4 equatorial; F5 on C4 axial; Br10 on C9 equatorial	10.72
4	C1-P2-C4-F5 50°	11.19
5	C1-P2-C4-F5 -62°; P2 on C4 equatorial; F5 on C4 axial; Br10 on C9 equatorial	18.59